## Electron affinities of radicals, calculated (isolated molecules, 298.15 K, ±2 kJ/mol)

radical: anion | electron affinity (kJ/mol)
- [CH2]S(=O)(=O)C1NC(=O)C1OC(F)(F)F: [CH2-]S(=O)(=O)C1NC(=O)C1OC(F)(F)F | 297.2
- CS(=O)(=O)[C]1NC(=O)C1OC(F)(F)F: CS(=O)(=O)[C-]1NC(=O)C1OC(F)(F)F | 252.3
- CS(=O)(=O)C1[N]C(=O)C1OC(F)(F)F: CS(=O)(=O)C1[N-]C(=O)C1OC(F)(F)F | 395.7
- CS(=O)(=O)C1NC(=O)[C]1OC(F)(F)F: CS(=O)(=O)C1NC(=O)[C-]1OC(F)(F)F | 292.5
- [CH2]C(=O)Oc1nccc(-c2ccccc2)n1: [CH2-]C(=O)Oc1nccc(-c2ccccc2)n1 | 223.0